## Tautomers, calculated (isolated molecules, 298.15 K, ±0.03 eV)

tautomer A	tautomer B	ΔH (A to B) (eV)	ΔG (A to B) (eV)
FC(F)(F)c1ccc(CC(=S)OCC2CO2)cc1	FC(F)(F)c1ccc(C=C(S)OCC2CO2)cc1	0.569	0.551